## Reaction enthalpies from bond strengths (calculated, isolated molecules, 298.15 K, bond dissociation enthalpies in kJ/mol, ±2 kJ/mol)

CC(=O)Nc1ccc(C(C)=O)o1 + F (hydrogen fluoride) → CF (fluoromethane) + CC(=O)c1ccc(NC=O)o1
Broken: C-C in CC(=O)Nc1ccc(C(C)=O)o1 376.0, F-H in F (hydrogen fluoride) 570.3
Formed: C-F in CF (fluoromethane) 461.5, C-H in CC(=O)c1ccc(NC=O)o1 399.0
ΔH = 946.3 - 860.5 = 85.8 kJ/mol

C=CN(C)Cc1ccc(OC)cc1 + Cl (hydrogen chloride) → C=CN(C)Cc1ccc(OCCl)cc1 + [H][H] (hydrogen)
Broken: C-H in C=CN(C)Cc1ccc(OC)cc1 408.2, Cl-H in Cl (hydrogen chloride) 431.1
Formed: C-Cl in C=CN(C)Cc1ccc(OCCl)cc1 344.5, H-H in [H][H] (hydrogen) 435.4
ΔH = 839.3 - 779.9 = 59.4 kJ/mol